Calculated enthalpies of isomers (isolated molecules, 298.15 K)

C13H25N3O2 (±0.8 kcal/mol):

isomer: enthalpy above the lowest of these (kcal/mol)
CC[C@@H](C)NC(=O)[C@@H]1[C@@H](NO)[C@@H](C)C[C@@]2(C)N[C@@H]12: 16.8
COCCN1C[C@@H](C)C[C@@H]2[C@H]1C[C@]2(N)NC(C)=O: 0.0

C7H15N (±0.18 kcal/mol):

CC/C=N\CC(C)C: 3.9
CC/C=N/CC(C)C: 0.0

C7H12O2S (±0.2 kcal/mol):

C=C(CO/C=C\OC)SC: 0.8
C=C(CO/C=C/OC)SC: 0.0

C10H11ClO3S (±0.7 kcal/mol):

C[S@@](=O)CC(=O)[C@H](O)c1ccc(Cl)cc1: 17.2
C[S@@](=O)COC(=O)Cc1ccc(Cl)cc1: 13.7
CS(=O)(=O)C/C(O)=C/c1ccc(Cl)cc1: 10.6
CS(=O)(=O)/C=C(\O)Cc1ccc(Cl)cc1: 9.9
C[S@@](=O)C[C@@H](C(=O)O)c1ccc(Cl)cc1: 1.3
C[S@@](=O)[C@@H](Cc1ccc(Cl)cc1)C(=O)O: 0.0

C10H16BBrN2O3S2 (±0.3 kcal/mol):

CS[C@@H](B(O)O)[C@](C)(CBr)[C@]1(C)COc2nsnc21: 2.8
CS[C@@H](B(O)O)[C@](C)(CBr)[C@@]1(C)COc2nsnc21: 1.1
CS[C@@H](B(O)O)[C@@](C)(CBr)[C@@]1(C)COc2nsnc21: 0.7
CS[C@@H](B(O)O)[C@@](C)(CBr)[C@]1(C)COc2nsnc21: 0.0

C5H10N6O3S (±0.7 kcal/mol):

N[C@@]1(S(=O)(=O)Nc2c[nH]nn2)NCCO1: 12.8
N[C@@H]1CNc2nn[nH]c2[C@@]1(O)S(N)(=O)=O: 0.0

C11H13FN2O2 (±0.7 kcal/mol):

CO/C(Cc1ccc(F)cc1)=N/CC(N)=O: 9.4
CC(=O)[C@@H](N)C(=O)NCc1ccc(F)cc1: 0.0

C8H12F3N (±0.2 kcal/mol):

C=C[C@@H]1CCC[C@@H](C(F)(F)F)N1: 1.3
C=C[C@@H]1CCC[C@H](C(F)(F)F)N1: 0.0